Effects of one substituent, calculated (isolated molecules, 298.15 K, ±2 kJ/mol)

Bond dissociation enthalpy

substituent: molecule, product, bond dissociation enthalpy (kJ/mol)
dimethylamino: CN(C)CC(=O)c1ccccc1, CN(C)[CH]C(=O)c1ccccc1 + [H], 323.1
hydroxy: O=C(CO)c1ccccc1, O=C([CH]O)c1ccccc1 + [H], 337.5
vinyl: C=CCC(=O)c1ccccc1, C=C[CH]C(=O)c1ccccc1 + [H], 337.8
mercapto: O=C(CS)c1ccccc1, O=C([CH]S)c1ccccc1 + [H], 339.1
acetamido: CC(=O)NCC(=O)c1ccccc1, CC(=O)N[CH]C(=O)c1ccccc1 + [H], 339.3
phenyl: O=C(Cc1ccccc1)c1ccccc1, O=C([CH]c1ccccc1)c1ccccc1 + [H], 351.7
methylthio: CSCC(=O)c1ccccc1, CS[CH]C(=O)c1ccccc1 + [H], 352.3
acetoxy: CC(=O)OCC(=O)c1ccccc1, CC(=O)O[CH]C(=O)c1ccccc1 + [H], 378.5
fluoro: O=C(CF)c1ccccc1, O=C([CH]F)c1ccccc1 + [H], 379.8
carboxy: O=C(O)CC(=O)c1ccccc1, O=C(O)[CH]C(=O)c1ccccc1 + [H], 382.3
methyl: CCC(=O)c1ccccc1, C[CH]C(=O)c1ccccc1 + [H], 383.2
benzyl: O=C(CCc1ccccc1)c1ccccc1, O=C([CH]Cc1ccccc1)c1ccccc1 + [H], 384.2
ethyl: CCCC(=O)c1ccccc1, CC[CH]C(=O)c1ccccc1 + [H], 385.0
formyl: O=CCC(=O)c1ccccc1, O=C[CH]C(=O)c1ccccc1 + [H], 385.0
isopropyl: CC(C)CC(=O)c1ccccc1, CC(C)[CH]C(=O)c1ccccc1 + [H], 385.2
tert-butyl: CC(C)(C)CC(=O)c1ccccc1, CC(C)(C)[CH]C(=O)c1ccccc1 + [H], 386.5
aminomethyl: NCCC(=O)c1ccccc1, NC[CH]C(=O)c1ccccc1 + [H], 391.1
hydroxymethyl: O=C(CCO)c1ccccc1, O=C([CH]CO)c1ccccc1 + [H], 393.5
methoxycarbonyl: COC(=O)CC(=O)c1ccccc1, COC(=O)[CH]C(=O)c1ccccc1 + [H], 400.1
nitro: O=C(C[N+](=O)[O-])c1ccccc1, O=C([CH][N+](=O)[O-])c1ccccc1 + [H], 409.8

2-furyl: O=C(O)C(C(=O)O)c1ccco1, O=[C]O + O=C(O)[CH]c1ccco1, 273.9
vinyl: C=CC(C(=O)O)C(=O)O, C=C[CH]C(=O)O + O=[C]O, 287.9
4-methoxyphenyl: COc1ccc(C(C(=O)O)C(=O)O)cc1, COc1ccc([CH]C(=O)O)cc1 + O=[C]O, 295.3
ethynyl: C#CC(C(=O)O)C(=O)O, C#C[CH]C(=O)O + O=[C]O, 295.9
isopropenyl: C=C(C)C(C(=O)O)C(=O)O, C=C(C)[CH]C(=O)O + O=[C]O, 296.8
4-methylphenyl: Cc1ccc(C(C(=O)O)C(=O)O)cc1, Cc1ccc([CH]C(=O)O)cc1 + O=[C]O, 299.5
4-fluorophenyl: O=C(O)C(C(=O)O)c1ccc(F)cc1, O=[C]O + O=C(O)[CH]c1ccc(F)cc1, 299.8
phenyl: O=C(O)C(C(=O)O)c1ccccc1, O=[C]O + O=C(O)[CH]c1ccccc1, 300.7
phenoxy: O=C(O)C(Oc1ccccc1)C(=O)O, O=[C]O + O=C(O)[CH]Oc1ccccc1, 318.2
cyclopropyl: O=C(O)C(C(=O)O)C1CC1, O=[C]O + O=C(O)[CH]C1CC1, 329.0
bromo: O=C(O)C(Br)C(=O)O, O=[C]O + O=C(O)[CH]Br, 330.1
acetyl: CC(=O)C(C(=O)O)C(=O)O, CC(=O)[CH]C(=O)O + O=[C]O, 334.6
oxiranyl: O=C(O)C(C(=O)O)C1CO1, O=[C]O + O=C(O)[CH]C1CO1, 341.1
isopropyl: CC(C)C(C(=O)O)C(=O)O, CC(C)[CH]C(=O)O + O=[C]O, 345.7
2-hydroxyethyl: O=C(O)C(CCO)C(=O)O, O=[C]O + O=C(O)[CH]CCO, 347.7
cyanomethyl: N#CCC(C(=O)O)C(=O)O, N#CC[CH]C(=O)O + O=[C]O, 348.2
carboxymethyl: O=C(O)CC(C(=O)O)C(=O)O, O=C(O)[CH]CC(=O)O + O=[C]O, 349.0
carboxy: O=C(O)C(C(=O)O)C(=O)O, O=[C]O + O=C(O)[CH]C(=O)O, 356.4
methylsulfinyl: CS(=O)C(C(=O)O)C(=O)O, CS(=O)[CH]C(=O)O + O=[C]O, 366.1
trimethylsilyl: C[Si](C)(C)C(C(=O)O)C(=O)O, C[Si](C)(C)[CH]C(=O)O + O=[C]O, 371.6

Deprotonation enthalpy

substituent: molecule, product, deprotonation enthalpy (kJ/mol)
nitro: C#CC(O)C(=O)OC[N+](=O)[O-], C#CC(O)C(=O)O[CH-][N+](=O)[O-], 1434.9
formyl: C#CC(O)C(=O)OCC=O, C#CC(O)C(=O)O[CH-]C=O, 1462.4
acetyl: C#CC(O)C(=O)OCC(C)=O, C#CC(O)C(=O)O[CH-]C(C)=O, 1477.5
methylsulfonyl: C#CC(O)C(=O)OCS(C)(=O)=O, C#CC(O)C(=O)O[CH-]S(C)(=O)=O, 1484.5
cyano: C#CC(O)C(=O)OCC#N, C#CC(O)C(=O)O[CH-]C#N, 1487.3
carboxy: C#CC(O)C(=O)OCC(=O)O, C#CC(O)C(=O)O[CH-]C(=O)O, 1491.7
methoxycarbonyl: C#CC(O)C(=O)OCC(=O)OC, C#CC(O)C(=O)O[CH-]C(=O)OC, 1502.0
carbamoyl: C#CC(O)C(=O)OCC(N)=O, C#CC(O)C(=O)O[CH-]C(N)=O, 1515.2